# Bond strengths (calculated, gas phase, 298.15 K, some bonds left out, ±0.5 kcal/mol)

## COOC1CC(S)CO1

bond	radicals formed	bond dissociation enthalpy (kcal/mol)
O-O	C[O] + [O]C1CC(S)CO1	38.8
C-O	[CH3] + [O]OC1CC(S)CO1	69.5
C-O	CO[O] + SC1C[CH]OC1	72.4
C-S	COOC1C[CH]CO1 + [SH]	72.8
S-H	COOC1CC([S])CO1 + [H]	87.9
C-H	COOC1C[C](S)CO1 + [H]	93.5
C-H	COOC1CC(S)[CH]O1 + [H]	94.9
C-H	COOC1[CH]C(S)CO1 + [H]	98.2

## CCC(C)(C)c1ccco1

bond	radicals formed	bond dissociation enthalpy (kcal/mol)
C-C	[CH2]C + C[C](C)c1ccco1	72.3
C-C	CC[C](C)c1ccco1 + [CH3]	73.8
C-C	[CH3] + [CH2]C(C)(C)c1ccco1	90.6
C-H	C[CH]C(C)(C)c1ccco1 + [H]	99.6
C-H	[CH2]CC(C)(C)c1ccco1 + [H]	101.0
C-H	[CH2]C(C)(CC)c1ccco1 + [H]	102.6
C-C	CC[C](C)C + [c]1ccco1	110.1
C-H	CCC(C)(C)c1cc[c]o1 + [H]	119.5
C-H	CCC(C)(C)c1c[c]co1 + [H]	119.6
C-H	CCC(C)(C)c1[c]cco1 + [H]	119.6

## NC(=O)C1CCC(C=O)CC1

bond	radicals formed	bond dissociation enthalpy (kcal/mol)
C-C	NC(=O)C1CC[CH]CC1 + [CH]=O	83.1
C-C	N[C]=O + O=CC1CC[CH]CC1	86.4
C-H	NC(=O)C1CC[C](C=O)CC1 + [H]	87.3
C-H	NC(=O)C1CCC([C]=O)CC1 + [H]	89.3
C-H	NC(=O)[C]1CCC(C=O)CC1 + [H]	93.3
C-N	[NH2] + O=[C]C1CCC(C=O)CC1	98.6
C-H	NC(=O)C1C[CH]C(C=O)CC1 + [H]	99.2
C-H	NC(=O)C1[CH]CC(C=O)CC1 + [H]	99.7
N-H	[NH]C(=O)C1CCC(C=O)CC1 + [H]	112.1

## NC(=O)c1cccc(CO)c1

bond	radicals formed	bond dissociation enthalpy (kcal/mol)
C-O	[CH2]c1cccc(C(N)=O)c1 + [OH]	81.6
C-H	NC(=O)c1cccc([CH]O)c1 + [H]	83.0
C-N	[NH2] + O=[C]c1cccc(CO)c1	98.1
C-C	NC(=O)c1c[c]ccc1 + [CH2]O	99.5
C-C	N[C]=O + OCc1c[c]ccc1	100.5
O-H	NC(=O)c1cccc(C[O])c1 + [H]	105.1
N-H	[NH]C(=O)c1cccc(CO)c1 + [H]	110.5
C-H	NC(=O)c1[c]ccc(CO)c1 + [H]	111.1
C-H	NC(=O)c1[c]c(CO)ccc1 + [H]	111.5
C-H	NC(=O)c1c[c]cc(CO)c1 + [H]	112.8
C-H	NC(=O)c1cc[c]c(CO)c1 + [H]	112.9

## CCc1nc(C(N)=O)c[nH]1

bond	radicals formed	bond dissociation enthalpy (kcal/mol)
C-C	[CH3] + [CH2]c1nc(C(N)=O)c[nH]1	77.9
C-H	C[CH]c1nc(C(N)=O)c[nH]1 + [H]	87.0
N-H	CCC1=NC(C(N)=O)=C[N]1 + [H]	95.0
C-H	[CH2]Cc1nc(C(N)=O)c[nH]1 + [H]	101.2
C-N	CCc1nc([C]=O)c[nH]1 + [NH2]	102.7
C-C	[CH2]C + NC(=O)c1c[nH][c]n1	109.3
C-C	CCc1n[c]c[nH]1 + N[C]=O	110.8
N-H	CCc1nc(C([NH])=O)c[nH]1 + [H]	115.3
C-H	CCc1nc(C(N)=O)[c][nH]1 + [H]	122.0

## COC(=O)C1CCCCC1C(=O)OC

bond	radicals formed	bond dissociation enthalpy (kcal/mol)
C-O	[CH3] + COC(=O)C1CCCCC1C([O])=O	88.3
C-H	COC(=O)[C]1CCCCC1C(=O)OC + [H]	93.5
C-C	CO[C]=O + COC(=O)C1[CH]CCCC1	94.5
C-H	COC(=O)C1C[CH]CCC1C(=O)OC + [H]	99.4
C-H	[CH2]OC(=O)C1CCCCC1C(=O)OC + [H]	99.5
C-H	COC(=O)C1[CH]CCCC1C(=O)OC + [H]	99.8
C-O	C[O] + COC(=O)C1CCCCC1[C]=O	101.0

## C=CC=C(C(=O)C(C)C)N(C)C

bond	radicals formed	bond dissociation enthalpy (kcal/mol)
C-N	C=CC=C([N]C)C(=O)C(C)C + [CH3]	63.1
C-C	C=CC=C(C(=O)[CH]C)N(C)C + [CH3]	79.4
C-C	C=CC=C([C]=O)N(C)C + C[CH]C	81.1
C-H	C=CC=C(C(=O)[C](C)C)N(C)C + [H]	87.4
C-C	C=CC=[C]N(C)C + CC(C)[C]=O	87.6
C-N	C=CC=[C]C(=O)C(C)C + C[N]C	91.7
C-H	[CH2]N(C)C(=CC=C)C(=O)C(C)C + [H]	91.8
C-H	C=[C]C=C(C(=O)C(C)C)N(C)C + [H]	95.7
C-H	[CH2]C(C)C(=O)C(=CC=C)N(C)C + [H]	101.4
C-H	C=C[C]=C(C(=O)C(C)C)N(C)C + [H]	103.1
C-H	[CH]=CC=C(C(=O)C(C)C)N(C)C + [H]	111.7
C-C	[CH]=C + [CH]=C(C(=O)C(C)C)N(C)C	116.2

## C#CCNC(=O)C(N)Cl

bond	radicals formed	bond dissociation enthalpy (kcal/mol)
C-Cl	C#CCNC(=O)[CH]N + [Cl]	71.1
C-H	C#C[CH]NC(=O)C(N)Cl + [H]	82.8
C-C	C#CCN[C]=O + N[CH]Cl	83.1
C-N	C#CCNC(=O)[CH]Cl + [NH2]	83.4
C-N	C#C[CH2] + [NH]C(=O)C(N)Cl	83.9
C-H	C#CCNC(=O)[C](N)Cl + [H]	84.5
C-N	C#CC[NH] + NC(Cl)[C]=O	99.6
N-H	C#CCNC(=O)C([NH])Cl + [H]	104.2
N-H	C#CC[N]C(=O)C(N)Cl + [H]	108.8
C-C	[C]#C + [CH2]NC(=O)C(N)Cl	116.3
C-H	[C]#CCNC(=O)C(N)Cl + [H]	133.8